Computed isomers (gas phase, 298.15 K, ±0.4 kcal/mol)

C15H16O:

isomer: ΔH relative to the lowest isomer listed (kcal/mol)
C#CC[C@@H](C=C)OC/C=C\c1ccccc1: 2.3
C#CC[C@@H](C=C)OC/C=C/c1ccccc1: 0.0

C4H7ClF2S:

FC(F)CSCCCl: 0.0
CSC[C@@H](Cl)C(F)F: 1.1

C7H10O2:

CC(=O)C#CCCCO: 40.4
C[C@@H](CO)c1ccco1: 13.2
CC(=O)/C(C)=C/[C@@H]1CO1: 35.5
O=CC1CCC(=O)CC1: 0.0
CC(=O)CC(=O)C1CC1: 16.2
Cc1cocc1CCO: 14.0